**Reaction energies (calculated, isolated molecules, 298.15 K, from a machine-learned potential, ±0.6 kcal/mol)**

reaction: ΔH (kcal/mol)
- C=CC1CCCC(F)O1 ⇌ C#CC1CCCC(F)O1 + hydrogen ([H][H]): 44.9
- acetylene (C#C) + CC1CCCC(F)O1 ⇌ C#CC1CCCC(F)O1 + methane (C): -0.3
- C#CC1CC(Cl)CC(F)O1 + hydrogen chloride (Cl) ⇌ C#CC1CCCC(F)O1 + chlorine (ClCl): 30.7
- C#CC1CCC(Cl)C(F)O1 + hydrogen chloride (Cl) ⇌ C#CC1CCCC(F)O1 + chlorine (ClCl): 30.5
- NC(Cl)n1ccnn1 + hydrogen chloride (Cl) ⇌ NCn1ccnn1 + chlorine (ClCl): 29.0
- NCn1nncc1Cl + hydrogen chloride (Cl) ⇌ NCn1ccnn1 + chlorine (ClCl): 25.5
- NCn1cc(Cl)nn1 + hydrogen chloride (Cl) ⇌ NCn1ccnn1 + chlorine (ClCl): 26.1
- NCn1cc([N+](=O)[O-])nn1 + water (O) ⇌ NCn1ccnn1 + nitric acid (O[N+](=O)[O-]): 24.6
- NCn1nncc1[N+](=O)[O-] + water (O) ⇌ NCn1ccnn1 + nitric acid (O[N+](=O)[O-]): 23.6
- O=Cc1nc(CO)c(Cl)s1 + hydrogen chloride (Cl) ⇌ O=Cc1nc(CO)cs1 + chlorine (ClCl): 24.4
- OCc1csc(CO)n1 ⇌ O=Cc1nc(CO)cs1 + hydrogen ([H][H]): 16.7
- N#CC(O)c1nc(CO)cs1 ⇌ O=Cc1nc(CO)cs1 + hydrogen cyanide (C#N): 9.5
- formaldehyde (C=O) + Cc1nc(CO)cs1 ⇌ O=Cc1nc(CO)cs1 + methane (C): -9.1
- OCc1csc(C=NO)n1 + water (O) ⇌ O=Cc1nc(CO)cs1 + hydroxylamine (NO): 14.1
- CN=Cc1nc(CO)cs1 + water (O) ⇌ O=Cc1nc(CO)cs1 + methylamine (CN): 7.4
- O=C(O)c1nc(CO)cs1 + water (O) ⇌ O=Cc1nc(CO)cs1 + hydrogen peroxide (OO): 86.1
- methanol (CO) + Cc1csc(C=O)n1 ⇌ O=Cc1nc(CO)cs1 + methane (C): -4.1
- NC(CS)C(F)Cl + hydrogen chloride (Cl) ⇌ NC(CF)CS + chlorine (ClCl): 31.5
- CC(N)CF + methanethiol (CS) ⇌ NC(CF)CS + methane (C): -3.5
- CC(N)CS + fluoromethane (CF) ⇌ NC(CF)CS + methane (C): -5.3
- NC(CF)C(S)Cl + hydrogen chloride (Cl) ⇌ NC(CF)CS + chlorine (ClCl): 28.0
- CCNC(=O)CC + formamide (NC=O) ⇌ CCNC(=O)CC(N)=O + methane (C): -10.9
- CC(Cl)NC(=O)CC(N)=O + hydrogen chloride (Cl) ⇌ CCNC(=O)CC(N)=O + chlorine (ClCl): 31.5
- CCNC(=O)CC(=O)O + ammonia (N) ⇌ CCNC(=O)CC(N)=O + water (O): -2.8
- NC(=O)CC(=O)NCCCl + hydrogen chloride (Cl) ⇌ CCNC(=O)CC(N)=O + chlorine (ClCl): 28.7
- ethylamine (CCN) + NC(=O)CC(=O)O ⇌ CCNC(=O)CC(N)=O + water (O): -8.7
- CCC(N)=O + CCNC=O ⇌ CCNC(=O)CC(N)=O + methane (C): -10.8
- OCC1CC=CO1 + hydrogen chloride (Cl) ⇌ OCC1CC(Cl)CO1: -11.7
- CC1CC(Cl)CO1 + methanol (CO) ⇌ OCC1CC(Cl)CO1 + methane (C): -7.1
- OCC1OCC(Cl)C1Cl + hydrogen chloride (Cl) ⇌ OCC1CC(Cl)CO1 + chlorine (ClCl): 28.3
- O=CC1CC(Cl)CO1 + hydrogen ([H][H]) ⇌ OCC1CC(Cl)CO1: -20.8
- OCC1C=CCO1 + hydrogen chloride (Cl) ⇌ OCC1CC(Cl)CO1: -15.3
- OCC1(Cl)CC(Cl)CO1 + hydrogen chloride (Cl) ⇌ OCC1CC(Cl)CO1 + chlorine (ClCl): 33.8
- C=C1CC(Cl)CO1 + water (O) ⇌ OCC1CC(Cl)CO1: -6.0
- OCC1CC(O)CO1 + hydrogen chloride (Cl) ⇌ OCC1CC(Cl)CO1 + water (O): -4.4
- ClCCC1CO1 + hydrogen bromide (Br) ⇌ BrCCC1CO1 + hydrogen chloride (Cl): -2.1
- OCC(O)CCBr ⇌ BrCCC1CO1 + water (O): 22.8
- NCCC1CO1 + hydrogen bromide (Br) ⇌ BrCCC1CO1 + ammonia (N): -5.5
- ClC(Br)CC1CO1 + hydrogen chloride (Cl) ⇌ BrCCC1CO1 + chlorine (ClCl): 26.5
- ClC1OC1CCBr + hydrogen chloride (Cl) ⇌ BrCCC1CO1 + chlorine (ClCl): 30.5
- methyloxirane (CC1CO1) + bromoethane (CCBr) ⇌ BrCCC1CO1 + methane (C): -2.5
- vinyloxirane (C=CC1CO1) + hydrogen bromide (Br) ⇌ BrCCC1CO1: -16.7
- bromomethane (CBr) + ethyloxirane (CCC1CO1) ⇌ BrCCC1CO1 + methane (C): -4.1
- CC(Cl)C1CCCN1 + hydrogen chloride (Cl) ⇌ CCC1CCCN1 + chlorine (ClCl): 32.3
- ethane (CC) + CC1CCCN1 ⇌ CCC1CCCN1 + methane (C): -2.6
- CCC1CCC(Cl)N1 + hydrogen chloride (Cl) ⇌ CCC1CCCN1 + chlorine (ClCl): 37.4
- Clc1cc(Cl)c(Br)s1 + hydrogen chloride (Cl) ⇌ Clc1ccc(Br)s1 + chlorine (ClCl): 26.6
- Clc1cc(Br)sc1Cl + hydrogen chloride (Cl) ⇌ Clc1ccc(Br)s1 + chlorine (ClCl): 26.4
- Clc1ccc(Cl)s1 + hydrogen bromide (Br) ⇌ Clc1ccc(Br)s1 + hydrogen chloride (Cl): -1.7
- O=[N+]([O-])c1cc(Cl)sc1Br + water (O) ⇌ Clc1ccc(Br)s1 + nitric acid (O[N+](=O)[O-]): 23.8
- O=[N+]([O-])c1cc(Br)sc1Cl + water (O) ⇌ Clc1ccc(Br)s1 + nitric acid (O[N+](=O)[O-]): 23.6
- CCN(C)C + COOC=O ⇌ COOC(=O)CN(C)C + methane (C): -8.0
- COOC(=O)C(Cl)N(C)C + hydrogen chloride (Cl) ⇌ COOC(=O)CN(C)C + chlorine (ClCl): 31.2
- CN(C)CC(=O)O + methanol (CO) ⇌ COOC(=O)CN(C)C + hydrogen ([H][H]): 75.0
- trimethylamine (CN(C)C) + COOC(C)=O ⇌ COOC(=O)CN(C)C + methane (C): -1.4
- COOC(=O)CN(C)CCl + hydrogen chloride (Cl) ⇌ COOC(=O)CN(C)C + chlorine (ClCl): 33.7
- CC(C)CNN ⇌ CC(C)C=NN + hydrogen ([H][H]): 15.2
- CC(C)(Cl)C=NN + hydrogen chloride (Cl) ⇌ CC(C)C=NN + chlorine (ClCl): 32.6
- CC=NN + propane (CCC) ⇌ CC(C)C=NN + methane (C): -3.8
- CC(C=NN)CCl + hydrogen chloride (Cl) ⇌ CC(C)C=NN + chlorine (ClCl): 28.7
- ethane (CC) + CCC=NN ⇌ CC(C)C=NN + methane (C): -4.1
- OB(O)C1(Cl)C=N1 + hydrogen chloride (Cl) ⇌ OB(O)C1C=N1 + chlorine (ClCl): 31.9
- OB(O)C1CN1 ⇌ OB(O)C1C=N1 + hydrogen ([H][H]): 36.1